Reaction enthalpies from bond strengths, computed (isolated molecules, 298.15 K, bond dissociation enthalpies in kJ/mol, ±3 kJ/mol)

CC(C)c1cccc(S(=O)(=O)NCO)c1 + methane, C -> Cc1cccc(S(=O)(=O)NCO)c1 + propane, CCC; broken C-C in CC(C)c1cccc(S(=O)(=O)NCO)c1 427, C-H in methane, C 438; formed C-C in Cc1cccc(S(=O)(=O)NCO)c1 436, C-H in propane, CCC 412; ΔH 865 - 848 = 17 kJ/mol